Conformers (computed, isolated molecules, atoms numbered as in the SMILES, hydrogens last, from a machine-learned potential, ±0.1 kcal/mol):

COC(=O)[C@@H](N)[N+](=O)[O-]

{"conformer": "1", "shape": "C1-O2-C3-O4 -2°; O2-C3-C5-N6 132°; C3-C5-N6-H14 172°; C3-C5-N7-O8 -138°", "energy_above_the_lowest_kcal_per_mol": 0.00}
{"conformer": "2", "shape": "C1-O2-C3-O4 2°; O2-C3-C5-N6 -62°; C3-C5-N6-H14 -178°; C3-C5-N7-O8 47°", "energy_above_the_lowest_kcal_per_mol": 0.75}

COC(=O)COC(=O)[C@@H](N)C(N)=O

{"conformer": "1", "shape": "C1-O2-C3-O4 0°; O2-C3-C5-O6 -175°; C3-C5-O6-C7 75°; C5-O6-C7-O8 0°; O6-C7-C9-N10 145°", "energy_above_the_lowest_kcal_per_mol": 0.00}
{"conformer": "2", "shape": "C1-O2-C3-O4 -1°; O2-C3-C5-O6 -177°; C3-C5-O6-C7 71°; C5-O6-C7-O8 2°; O6-C7-C9-N10 -53°; hydrogen bond N12-H···O4 2.03 Å", "energy_above_the_lowest_kcal_per_mol": 0.34}
{"conformer": "3", "shape": "C1-O2-C3-O4 3°; O2-C3-C5-O6 11°; C3-C5-O6-C7 73°; C5-O6-C7-O8 -4°; O6-C7-C9-N10 147°", "energy_above_the_lowest_kcal_per_mol": 1.20}
{"conformer": "4", "shape": "C1-O2-C3-O4 0°; O2-C3-C5-O6 -179°; C3-C5-O6-C7 74°; C5-O6-C7-O8 5°; O6-C7-C9-N10 -174°", "energy_above_the_lowest_kcal_per_mol": 1.37}

COC(=O)COC(=O)[C@@H](N)C=O

{"conformer": "1", "shape": "C1-O2-C3-O4 1°; O2-C3-C5-O6 179°; C3-C5-O6-C7 -73°; C5-O6-C7-O8 -11°; O6-C7-C9-N10 164°; hydrogen bond N10-H···O12 2.22 Å; hydrogen bond N10-H···O8 2.26 Å", "energy_above_the_lowest_kcal_per_mol": 0.00}
{"conformer": "2", "shape": "C1-O2-C3-O4 -3°; O2-C3-C5-O6 -8°; C3-C5-O6-C7 -70°; C5-O6-C7-O8 -9°; O6-C7-C9-N10 169°; hydrogen bond N10-H···O8 2.25 Å; hydrogen bond N10-H···O12 2.22 Å", "energy_above_the_lowest_kcal_per_mol": 0.84}
{"conformer": "3", "shape": "C1-O2-C3-O4 -1°; O2-C3-C5-O6 -173°; C3-C5-O6-C7 73°; C5-O6-C7-O8 1°; O6-C7-C9-N10 156°", "energy_above_the_lowest_kcal_per_mol": 1.55}
{"conformer": "4", "shape": "C1-O2-C3-O4 1°; O2-C3-C5-O6 175°; C3-C5-O6-C7 -72°; C5-O6-C7-O8 -5°; O6-C7-C9-N10 48°", "energy_above_the_lowest_kcal_per_mol": 2.90}

COC(=O)COC(=O)[C@@H](N)CN

{"conformer": "1", "shape": "C1-O2-C3-O4 1°; O2-C3-C5-O6 179°; C3-C5-O6-C7 -72°; C5-O6-C7-O8 -6°; O6-C7-C9-N10 162°; hydrogen bond N12-H···O4 2.28 Å", "energy_above_the_lowest_kcal_per_mol": 0.00}
{"conformer": "2", "shape": "C1-O2-C3-O4 -1°; O2-C3-C5-O6 -176°; C3-C5-O6-C7 73°; C5-O6-C7-O8 6°; O6-C7-C9-N10 161°", "energy_above_the_lowest_kcal_per_mol": 0.37}
{"conformer": "3", "shape": "C1-O2-C3-O4 0°; O2-C3-C5-O6 -177°; C3-C5-O6-C7 74°; C5-O6-C7-O8 5°; O6-C7-C9-N10 166°", "energy_above_the_lowest_kcal_per_mol": 0.56}
{"conformer": "4", "shape": "C1-O2-C3-O4 -1°; O2-C3-C5-O6 -173°; C3-C5-O6-C7 71°; C5-O6-C7-O8 7°; O6-C7-C9-N10 79°", "energy_above_the_lowest_kcal_per_mol": 0.59}
{"conformer": "5", "shape": "C1-O2-C3-O4 -1°; O2-C3-C5-O6 -177°; C3-C5-O6-C7 72°; C5-O6-C7-O8 4°; O6-C7-C9-N10 -52°; hydrogen bond N12-H···O4 2.27 Å", "energy_above_the_lowest_kcal_per_mol": 1.32}